# Reaction enthalpies from bond strengths, calculated (isolated molecules, 298.15 K, bond dissociation enthalpies in kJ/mol, ±2 kJ/mol)

C=CC(C)Cc1ccccc1 + ClCl (chlorine) → Cl (hydrogen chloride) + C=CC(C)(Cl)Cc1ccccc1: ΔH -133 kJ/mol
  broken: H-C in C=CC(C)Cc1ccccc1 348, Cl-Cl in ClCl (chlorine) 242
  formed: H-Cl in Cl (hydrogen chloride) 431, C-Cl in C=CC(C)(Cl)Cc1ccccc1 292

C=CCC(C)C(C)(C)C + BrBr (bromine) → CC(CBr)C(C)(C)C + C=CBr: ΔH -21 kJ/mol
  broken: C-C in C=CCC(C)C(C)(C)C 417, Br-Br in BrBr (bromine) 192
  formed: C-Br in CC(CBr)C(C)(C)C 296, C-Br in C=CBr 334

C=CCC(C)C(N)=O + ClCl (chlorine) → C=CCl (vinyl chloride) + CC(CCl)C(N)=O: ΔH -89 kJ/mol
  broken: C-C in C=CCC(C)C(N)=O 424, Cl-Cl in ClCl (chlorine) 242
  formed: C-Cl in C=CCl (vinyl chloride) 396, C-Cl in CC(CCl)C(N)=O 359